# Isomers of C10H8FNO3, calculated (gas phase, 298.15 K, ±1 kJ/mol)

isomer: enthalpy above the lowest of these (kJ/mol)
- O=C(/C=C/[N+](=O)[O-])Cc1ccc(F)cc1: 0.0
- O=C(/C=C\[N+](=O)[O-])Cc1ccc(F)cc1: 11.8